**Calculated bond lengths and angles of COC(=O)ON([C@H]1CCO[C@H](OC)N1)[C@H](O)S(N)(=O)=O (isolated molecules, atoms numbered as in the SMILES, hydrogens last)**

bond,length (Å)
C1-O2,1.435
O2-C3,1.326
C3=O4,1.195
C3-O5,1.361
O5-N6,1.434
N6-C7,1.453
C7-C8,1.517
C8-C9,1.522
C9-O10,1.429
O10-C11,1.390
C11-O12,1.390
O12-C13,1.420
C11-N14,1.459
N6-C15,1.452
C15-O16,1.381
C15-S17,1.822
S17-N18,1.636
S17=O19,1.425
S17=O20,1.433
N14-C7,1.476

angle,value (degrees)
C1-O2-C3,113.7
O2-C3-O4,127.2
O2-C3-O5,105.7
O4-C3-O5,127.1
C3-O5-N6,110.8
O5-N6-C7,108.0
O5-N6-C15,107.6
C7-N6-C15,116.5
N6-C7-C8,111.9
N6-C7-N14,111.6
C8-C7-N14,111.0
C7-C8-C9,108.4
C8-C9-O10,110.9
C9-O10-C11,112.8